**Binding of pairs of molecules (calculated, gas phase, best geometry found, against the relaxed molecules far apart, machine-learned potential, ±0.4 kJ/mol)**

pair,binding energy (kJ/mol)
CCl (chloromethane) with NO (hydroxylamine),15.3
N#CC(Cl)Cl with N (ammonia),26.7
C[C@@H](Br)CCBr with C1CO1 (ethylene oxide),18.5
CCC(=O)NO with c1ccoc1 (furan),21.8
C[NH3+] (methylammonium) with OO (hydrogen peroxide),75.6
FC(F)C[SiH3] with NC=O (formamide),23.0
CP(C)C1C=C1 with c1cc[nH]c1 (pyrrole),21.9
O=C[C@@H](O)S with CCO (ethanol),26.1
COC (dimethyl ether) with CBr (bromomethane),14.9
C=C(F)[C@@H]1CO1 with C=C (ethylene),10.3
C=C(F)[C@@H]1CO1 with C#C (acetylene),14.7
NC(=S)N[SiH3] with c1cc[nH]c1 (pyrrole),35.9

10
CCl and NO, binding energy 15.3 kJ/mol
C -1.29 0.87 -0.92
Cl -2.09 -0.20 0.26
H -1.47 1.89 -0.61
H -0.23 0.64 -0.91
H -1.73 0.68 -1.89
N 1.25 -0.95 1.29
O 1.62 -0.55 -0.04
H 1.60 -0.20 1.87
H 0.24 -0.86 1.30
H 2.12 -1.31 -0.35

10
N#CC(Cl)Cl and N, binding energy 26.7 kJ/mol
N 1.78 -0.59 2.43
C 1.43 -0.73 1.34
C 0.96 -0.87 -0.04
Cl 2.28 -0.53 -1.16
Cl 0.30 -2.49 -0.28
H 0.16 -0.15 -0.23
N -1.50 1.16 -0.49
H -1.29 1.99 -1.03
H -2.28 0.70 -0.95
H -1.84 1.49 0.41

21
C[C@@H](Br)CCBr and C1CO1, binding energy 18.5 kJ/mol
C -0.30 1.50 2.24
C -0.61 0.15 1.62
Br -1.71 -0.89 2.89
C -1.33 0.27 0.30
C -1.53 -1.07 -0.38
Br -2.27 -0.84 -2.16
H 0.35 2.05 1.57
H 0.20 1.38 3.20
H -1.22 2.07 2.39
H 0.29 -0.44 1.51
H -2.29 0.77 0.43
H -0.71 0.90 -0.35
H -2.23 -1.70 0.16
H -0.58 -1.59 -0.51
C 2.44 -0.92 -1.70
C 1.57 0.18 -2.09
O 1.63 -0.25 -0.73
H 2.14 -1.94 -1.92
H 3.51 -0.75 -1.60
H 2.00 1.16 -2.28
H 0.64 -0.03 -2.59